A distorted molecule: calculated positions (Å) and forces (kJ/mol/Å, ±0.9); atoms in the order of the SMILES, hydrogens last

## BrC1CCCC1

Energy above the relaxed shape: 84.2 kJ/mol

atom  x (Å)   y (Å)   z (Å)   Fx (kJ/mol/Å)  Fy (kJ/mol/Å)  Fz (kJ/mol/Å)
Br1   2.187   1.417   0.083   -44.9          23.3           15.5
C2    0.230   1.177   0.459   120.6          -130.7         -208.7
C3    -0.443  0.819   -0.863  -230.2         -176.7         249.9
C4    -0.151  -0.730  -1.059  52.0           181.2          -286.0
C5    0.165   -1.275  0.282   -35.4          167.2          7.4
C6    0.076   -0.088  1.197   140.4          -37.9          449.5
H7    -0.143  2.037   0.926   -13.9          116.5          62.1
H8    -0.228  1.453   -1.632  77.4           134.7          -210.6
H9    -1.560  0.971   -0.636  122.8          -33.1          -37.9
H10   -0.989  -1.193  -1.566  -17.9          -10.7          8.1
H11   0.709   -0.801  -1.803  -86.6          -7.5           105.2
H12   1.116   -1.634  0.311   260.4          -112.7         -3.9
H13   -0.470  -2.030  0.598   -124.1         -134.5         50.8
H14   -0.915  -0.079  1.625   -48.6          15.6           28.8
H15   0.821   -0.146  2.167   -172.0         5.2            -230.2

Bond to hydrogen, length, relaxed length, force on H away from its neighbour:
C2–H7 1.047 1.084 128.3
C3–H8 1.020 1.087 258.9
C3–H9 1.150 1.094 -131.1
C4–H10 1.083 1.087 14.6
C4–H11 1.139 1.088 -133.6
C5–H12 1.017 1.088 283.2
C5–H13 1.036 1.088 189.6
C6–H14 1.080 1.093 56.2
C6–H15 1.224 1.087 -287.3